**Enthalpies of isomers of C6H6F3NO4, calculated (gas phase, 298.15 K, from a machine-learned potential, ±1 kJ/mol)**

| isomer | relative enthalpy (kJ/mol) |
| --- | --- |
| CC(=O)O/C=N/C(=O)COC(F)(F)F | 0.0 |
| CC(=O)O/C=N\C(=O)COC(F)(F)F | 0.5 |